# Calculated enthalpies of isomers (gas phase, 298.15 K)

## C8H11NO (±0.2 kcal/mol)

isomer	relative enthalpy (kcal/mol)
CC(=O)CC/C=C/CC#N	0.0
CC(=O)CC/C=C\CC#N	0.8

## C7H9BrO2S (±0.5 kcal/mol)

isomer	relative enthalpy (kcal/mol)
CO[C@@](O)(Br)Cc1cccs1	0.0
CO[C@@](O)(CBr)c1cccs1	2.9

## C8H9FO3 (±0.5 kcal/mol)

isomer	relative enthalpy (kcal/mol)
OCC(O)(O)c1ccc(F)cc1	0.0
OC(O)(CF)Oc1ccccc1	4.6
CC(=O)OC[C@@H](F)c1ccco1	13.4
COC(=O)[C@@H](F)Cc1ccco1	17.7

## C7H14O2S2 (±0.2 kcal/mol)

isomer	relative enthalpy (kcal/mol)
CS[C@@H]1CCC[C@H]1S(C)(=O)=O	0.0
CS[C@@H]1CCC[C@@H]1S(C)(=O)=O	3.7